# Calculated effects of one substituent (gas phase, 298.15 K, ±0.5 kcal/mol)

## Bond dissociation enthalpy

substituent	molecule	product	bond dissociation enthalpy (kcal/mol)
nitro	CCc1cccc(C(=O)NC[N+](=O)[O-])c1	CCc1cccc([C]=O)c1 + [NH]C[N+](=O)[O-]	95.7
bromo	CCc1cccc(C(=O)NCBr)c1	CCc1cccc([C]=O)c1 + [NH]CBr	95.8
carbamoyl	CCc1cccc(C(=O)NCC(N)=O)c1	CCc1cccc([C]=O)c1 + [NH]CC(N)=O	95.8
ethyl	CCCNC(=O)c1cccc(CC)c1	CCC[NH] + CCc1cccc([C]=O)c1	96.1
ethynyl	C#CCNC(=O)c1cccc(CC)c1	C#CC[NH] + CCc1cccc([C]=O)c1	96.1
tert-butyl	CCc1cccc(C(=O)NCC(C)(C)C)c1	CCc1cccc([C]=O)c1 + CC(C)(C)C[NH]	96.1
isopropyl	CCc1cccc(C(=O)NCC(C)C)c1	CCc1cccc([C]=O)c1 + CC(C)C[NH]	96.2
mercapto	CCc1cccc(C(=O)NCS)c1	CCc1cccc([C]=O)c1 + [NH]CS	96.3
vinyl	C=CCNC(=O)c1cccc(CC)c1	C=CC[NH] + CCc1cccc([C]=O)c1	96.4
amino	CCc1cccc(C(=O)NCN)c1	CCc1cccc([C]=O)c1 + [NH]CN	96.4
hydroxymethyl	CCc1cccc(C(=O)NCCO)c1	CCc1cccc([C]=O)c1 + [NH]CCO	96.5
methoxy	CCc1cccc(C(=O)NCOC)c1	CCc1cccc([C]=O)c1 + COC[NH]	96.6
aminomethyl	CCc1cccc(C(=O)NCCN)c1	CCc1cccc([C]=O)c1 + [NH]CCN	96.6
phenyl	CCc1cccc(C(=O)NCc2ccccc2)c1	CCc1cccc([C]=O)c1 + [NH]Cc1ccccc1	96.7
methoxycarbonyl	CCc1cccc(C(=O)NCC(=O)OC)c1	CCc1cccc([C]=O)c1 + COC(=O)C[NH]	96.8
formyl	CCc1cccc(C(=O)NCC=O)c1	CCc1cccc([C]=O)c1 + [NH]CC=O	97.3
acetyl	CCc1cccc(C(=O)NCC(C)=O)c1	CCc1cccc([C]=O)c1 + CC(=O)C[NH]	97.5
methylsulfonyl	CCc1cccc(C(=O)NCS(C)(=O)=O)c1	CCc1cccc([C]=O)c1 + CS(=O)(=O)C[NH]	98.0
acetoxy	CCc1cccc(C(=O)NCOC(C)=O)c1	CCc1cccc([C]=O)c1 + CC(=O)OC[NH]	98.4
acetamido	CCc1cccc(C(=O)NCNC(C)=O)c1	CCc1cccc([C]=O)c1 + CC(=O)NC[NH]	99.1

substituent	molecule	product	bond dissociation enthalpy (kcal/mol)
4-methoxyphenyl	COc1ccc(C(C)CC=O)cc1	COc1ccc([C](C)CC=O)cc1 + [H]	86.7
propynyl	CC#CC(C)CC=O	CC#C[C](C)CC=O + [H]	86.7
4-nitrophenyl	CC(CC=O)c1ccc([N+](=O)[O-])cc1	C[C](CC=O)c1ccc([N+](=O)[O-])cc1 + [H]	86.7
formyl	CC(C=O)CC=O	C[C](C=O)CC=O + [H]	87.4
dimethylamino	CC(CC=O)N(C)C	C[C](CC=O)N(C)C + [H]	91.3
carboxy	CC(CC=O)C(=O)O	C[C](CC=O)C(=O)O + [H]	91.9
mercapto	CC(S)CC=O	C[C](S)CC=O + [H]	93.6
dimethylphosphino	CC(CC=O)P(C)C	C[C](CC=O)P(C)C + [H]	93.7
hydroxy	CC(O)CC=O	C[C](O)CC=O + [H]	93.8
trimethylsilyl	CC(CC=O)[Si](C)(C)C	C[C](CC=O)[Si](C)(C)C + [H]	94.1
silyl	CC([SiH3])CC=O	C[C]([SiH3])CC=O + [H]	94.7
chloromethyl	CC(CCl)CC=O	C[C](CCl)CC=O + [H]	96.5
methylsulfonyl	CC(CC=O)S(C)(=O)=O	C[C](CC=O)S(C)(=O)=O + [H]	96.5
ethyl	CCC(C)CC=O	CC[C](C)CC=O + [H]	96.8
tert-butyl	CC(CC=O)C(C)(C)C	C[C](CC=O)C(C)(C)C + [H]	96.8
carboxymethyl	CC(CC=O)CC(=O)O	C[C](CC=O)CC(=O)O + [H]	97.3
bromo	CC(Br)CC=O	C[C](Br)CC=O + [H]	97.4
propargyl	C#CCC(C)CC=O	C#CC[C](C)CC=O + [H]	97.8
fluoro	CC(F)CC=O	C[C](F)CC=O + [H]	98.6
acetoxy	CC(=O)OC(C)CC=O	C[C](CC=O)OC(C)=O + [H]	99.0

## Proton affinity

substituent	molecule	product	proton affinity (kcal/mol)
cyano	COC(C)(O)C#N	C[OH+]C(C)(O)C#N	180.3
nitro	COC(C)(O)[N+](=O)[O-]	C[OH+]C(C)(O)[N+](=O)[O-]	180.5
trifluoromethyl	COC(C)(O)C(F)(F)F	C[OH+]C(C)(O)C(F)(F)F	183.8
fluoro	COC(C)(O)F	C[OH+]C(C)(O)F	185.1
chloro	COC(C)(O)Cl	C[OH+]C(C)(O)Cl	185.1
difluoromethyl	COC(C)(O)C(F)F	C[OH+]C(C)(O)C(F)F	190.1
mercapto	COC(C)(O)S	C[OH+]C(C)(O)S	190.2
methylsulfonyl	COC(C)(O)S(C)(=O)=O	C[OH+]C(C)(O)S(C)(=O)=O	192.2
carboxy	COC(C)(O)C(=O)O	C[OH+]C(C)(O)C(=O)O	194.4
methylthio	COC(C)(O)SC	C[OH+]C(C)(O)SC	195.4
chloromethyl	COC(C)(O)CCl	C[OH+]C(C)(O)CCl	197.1
methoxycarbonyl	COC(=O)C(C)(O)OC	COC(=O)C(C)(O)[OH+]C	198.4
methyl	COC(C)(C)O	C[OH+]C(C)(C)O	198.7
hydroxymethyl	COC(C)(O)CO	C[OH+]C(C)(O)CO	199.3
dihydroxyboryl	COC(C)(O)B(O)O	C[OH+]C(C)(O)B(O)O	201.1
isopropyl	COC(C)(O)C(C)C	C[OH+]C(C)(O)C(C)C	201.4
dimethylphosphino	COC(C)(O)P(C)C	C[OH+]C(C)(O)P(C)C	201.6
benzyl	COC(C)(O)Cc1ccccc1	C[OH+]C(C)(O)Cc1ccccc1	205.9
2-oxopropyl	COC(C)(O)CC(C)=O	C[OH+]C(C)(O)CC(C)=O	208.6
2-hydroxyethyl	COC(C)(O)CCO	C[OH+]C(C)(O)CCO	211.4